Computed torsional energies of O=C1C[C@@H]1CF (gas phase, the rest relaxed at each angle, atoms numbered as in the SMILES, hydrogens last, ±0.004 eV):

C3-C4-C5-F6 angle (degrees),relative energy (eV)
-165,0.058
-150,0.054
-135,0.079
-120,0.122
-105,0.160
-90,0.167
-75,0.136
-60,0.086
-45,0.050
-30,0.048
-15,0.077
0,0.113
15,0.129
30,0.111
45,0.066
60,0.021
75,0.000
90,0.014
105,0.059
120,0.122
135,0.174
150,0.181
165,0.145
180,0.094